# Reaction energies (calculated, isolated molecules, 298.15 K, ±0.7 kcal/mol)

reaction: type, ΔH (kcal/mol), Gibbs energy of reaction (kcal/mol)
- CCCC(=O)N(C)CC(N)=O + ClCl (chlorine) ⇌ CN(CC(N)=O)C(=O)CCCCl + Cl (hydrogen chloride): chlorination of a saturated carbon, -28.9, -28.3
- CCCC(=O)N(C)CCC + C (methane) ⇌ CC (ethane) + CCCN(C)C(=O)CC: exchange of groups with methane, 2.8, 1.6